Computed effects of one substituent (gas phase, 298.15 K, ±0.5 kcal/mol)

Bond dissociation enthalpy:

substituent	molecule	product	bond dissociation enthalpy (kcal/mol)
carbamoyl	NC(=O)c1cccc(CCF)c1	NC(=O)c1[c]c(CCF)ccc1 + [H]	111.2
ethynyl	C#Cc1cccc(CCF)c1	C#Cc1[c]c(CCF)ccc1 + [H]	113.9
methylthio	CSc1cccc(CCF)c1	CSc1[c]c(CCF)ccc1 + [H]	112.1
phenyl	FCCc1cccc(-c2ccccc2)c1	FCCc1[c]c(-c2ccccc2)ccc1 + [H]	112.6
4-methylphenyl	Cc1ccc(-c2cccc(CCF)c2)cc1	Cc1ccc(-c2[c]c(CCF)ccc2)cc1 + [H]	112.5

Imine formation with methylamine with CN:

substituent	molecule	product	reaction enthalpy (kcal/mol)
H	CS(=O)(=O)CC=O	CN=CCS(C)(=O)=O + O	-7.7
carboxy	CS(=O)(=O)CC(=O)C(=O)O	CN=C(CS(C)(=O)=O)C(=O)O + O	-10.0
ethyl	CCC(=O)CS(C)(=O)=O	CCC(CS(C)(=O)=O)=NC + O	-0.8
chloromethyl	CS(=O)(=O)CC(=O)CCl	CN=C(CCl)CS(C)(=O)=O + O	-3.3
4-methylphenyl	Cc1ccc(C(=O)CS(C)(=O)=O)cc1	CN=C(CS(C)(=O)=O)c1ccc(C)cc1 + O	-1.0

Proton affinity:

substituent	molecule	product	proton affinity (kcal/mol)
hydroxymethyl	CCOC(=O)C(N)CO	CCOC(=[OH+])C(N)CO	213.4
acetoxy	CCOC(=O)C(N)OC(C)=O	CCOC(=[OH+])C(N)OC(C)=O	209.9
H	CCOC(=O)CN	CCOC(=[OH+])CN	210.5
chloro	CCOC(=O)C(N)Cl	CCOC(=[OH+])C(N)Cl	199.7
bromo	CCOC(=O)C(N)Br	CCOC(=[OH+])C(N)Br	199.6